## Calculated weakest bonds (gas phase, 298.15 K, ±0.02 eV)

| molecule | weakest bond | bond dissociation enthalpy (eV) |
| --- | --- | --- |
| OOCc1ccc(Cl)cc1 | O-O | 1.934 |